# Calculated conformers (isolated molecules, atoms numbered as in the SMILES, hydrogens last, from a machine-learned potential, ±0.004 eV)

## O=S(=O)(NC1CCCCCCC1)c1cc(F)cc(B(O)O)c1

conformer: shape | relative energy (eV)
1: O1-S2-N4-C5 -30°; S2-N4-C5-C6 -139°; O1-S2-C13-C14 -3°; C17-C18-B19-O20 169°; C18-B19-O20-H41 178° | 0.000
2: O1-S2-N4-C5 55°; S2-N4-C5-C6 106°; O1-S2-C13-C14 -6°; C17-C18-B19-O20 -178°; C18-B19-O20-H41 -179° | 0.039
3: O1-S2-N4-C5 31°; S2-N4-C5-C6 -81°; O1-S2-C13-C14 -9°; C17-C18-B19-O20 0°; C18-B19-O20-H41 -180° | 0.052
4: O1-S2-N4-C5 52°; S2-N4-C5-C6 108°; O1-S2-C13-C14 -19°; C17-C18-B19-O20 -179°; C18-B19-O20-H41 -179° | 0.060
5: O1-S2-N4-C5 54°; S2-N4-C5-C6 154°; O1-S2-C13-C14 161°; C17-C18-B19-O20 -150°; C18-B19-O20-H41 6° | 0.102

## C=C(B(O)O)[C@@]1(Cl)C[C@@]2(/C(=N/O)N(C)C)SCS[C@H]21

1: C1-C2-B3-O4 -23°; C2-B3-O4-H22 177°; C2-B3-O5-H23 -8°; C1-C2-C6-Cl7 -111°; C8-C9-C10-N11 43° | 0.000
2: C1-C2-B3-O4 146°; C2-B3-O4-H22 -7°; C2-B3-O5-H23 -9°; C1-C2-C6-Cl7 -106°; C8-C9-C10-N11 1° | 0.125
3: C1-C2-B3-O4 170°; C2-B3-O4-H22 179°; C2-B3-O5-H23 179°; C1-C2-C6-Cl7 -107°; C8-C9-C10-N11 1° | 0.209

## CCC[C@@]1(CCO)CC[C@@H]1/N=N/[C@H]1CS[C@@H](CO)O1

1: C1-C2-C3-C4 -180°; C2-C3-C4-C5 -66°; C3-C4-C5-C6 -52°; C4-C5-C6-O7 79°; C5-C6-O7-H31 71°; hydrogen bond O18-H···N12 2.01 Å | 0.000
2: C1-C2-C3-C4 173°; C2-C3-C4-C5 62°; C3-C4-C5-C6 175°; C4-C5-C6-O7 -68°; C5-C6-O7-H31 -67°; hydrogen bond O18-H···N12 2.03 Å | 0.052
3: C1-C2-C3-C4 178°; C2-C3-C4-C5 -178°; C3-C4-C5-C6 -57°; C4-C5-C6-O7 -157°; C5-C6-O7-H31 83°; hydrogen bond O7-H···O19 2.05 Å | 0.068
4: C1-C2-C3-C4 -175°; C2-C3-C4-C5 -58°; C3-C4-C5-C6 -49°; C4-C5-C6-O7 -59°; C5-C6-O7-H31 174° | 0.096
5: C1-C2-C3-C4 176°; C2-C3-C4-C5 62°; C3-C4-C5-C6 59°; C4-C5-C6-O7 -81°; C5-C6-O7-H31 -178° | 0.108

## O=C(O)C[C@@H](O)c1ccccc1

1: O1-C2-O3-H13 -1°; O1-C2-C4-C5 -10°; C2-C4-C5-O6 61°; C4-C5-O6-H17 -61°; C4-C5-C7-C8 -99°; hydrogen bond O6-H···O1 2.07 Å | 0.000
2: O1-C2-O3-H13 1°; O1-C2-C4-C5 33°; C2-C4-C5-O6 -62°; C4-C5-O6-H17 50°; C4-C5-C7-C8 66°; hydrogen bond O6-H···O1 1.99 Å | 0.044
3: O1-C2-O3-H13 1°; O1-C2-C4-C5 32°; C2-C4-C5-O6 -66°; C4-C5-O6-H17 58°; C4-C5-C7-C8 33°; hydrogen bond O6-H···O1 2.06 Å | 0.058
4: O1-C2-O3-H13 -1°; O1-C2-C4-C5 -24°; C2-C4-C5-O6 169°; C4-C5-O6-H17 174°; C4-C5-C7-C8 -77° | 0.074
5: O1-C2-O3-H13 0°; O1-C2-C4-C5 41°; C2-C4-C5-O6 67°; C4-C5-O6-H17 -175°; C4-C5-C7-C8 101° | 0.088

## CSC[C@@](N)(O)F

1: C1-S2-C3-C4 -79°; S2-C3-C4-N5 -171°; C3-C4-N5-H13 171°; C3-C4-O6-H15 43° | 0.000
2: C1-S2-C3-C4 -82°; S2-C3-C4-N5 -56°; C3-C4-N5-H13 48°; C3-C4-O6-H15 -167° | 0.049
3: C1-S2-C3-C4 -78°; S2-C3-C4-N5 -172°; C3-C4-N5-H13 73°; C3-C4-O6-H15 40° | 0.051
4: C1-S2-C3-C4 78°; S2-C3-C4-N5 55°; C3-C4-N5-H13 -167°; C3-C4-O6-H15 -100° | 0.073
5: C1-S2-C3-C4 81°; S2-C3-C4-N5 -77°; C3-C4-N5-H13 175°; C3-C4-O6-H15 -41° | 0.079

## OC[C@@]1(/C=N/O)CCC[C@@H](/N=N/[C@@H]2CC[C@@H]3CNC[C@H]3C2)C1

1: H23-O1-C2-C3 46°; O1-C2-C3-C4 -67°; C2-C3-C4-N5 84°; C4-N5-O6-H27 -177°; C9-C10-N11-N12 59°; C2 on C3 equatorial; C4 on C3 axial; N11 on C10 equatorial; N12 on C13 axial; C17 on C16 equatorial; C19 on C20 equatorial | 0.000
2: H23-O1-C2-C3 45°; O1-C2-C3-C4 -67°; C2-C3-C4-N5 83°; C4-N5-O6-H27 -177°; C9-C10-N11-N12 -118°; hydrogen bond O1-H···N5 2.29 Å | 0.133
3: H23-O1-C2-C3 46°; O1-C2-C3-C4 -67°; C2-C3-C4-N5 83°; C4-N5-O6-H27 -177°; C9-C10-N11-N12 -131°; hydrogen bond O1-H···N5 2.29 Å | 0.136
4: H23-O1-C2-C3 -59°; O1-C2-C3-C4 -59°; C2-C3-C4-N5 115°; C4-N5-O6-H27 -180°; C9-C10-N11-N12 -119° | 0.191
5: H23-O1-C2-C3 -45°; O1-C2-C3-C4 67°; C2-C3-C4-N5 -83°; C4-N5-O6-H27 177°; C9-C10-N11-N12 50°; hydrogen bond O1-H···N5 2.30 Å | 0.207